Relaxed molecules, computed positions (Å). Atoms in the order of the SMILES, hydrogens last

atom x y z
C1 -0.948 1.241 1.657
C2 -0.844 -0.274 1.464
C3 -1.024 -0.680 0.028
C4 -2.429 -0.637 -0.495
C5 -0.010 -1.053 -0.765
C6 1.435 -1.138 -0.342
C7 2.066 0.238 -0.242
C8 2.189 1.020 -1.524
O9 2.429 0.691 0.822
H10 -0.153 1.751 1.114
H11 -1.905 1.621 1.303
H12 -0.852 1.501 2.709
H13 -1.616 -0.763 2.065
H14 0.121 -0.609 1.842
H15 -2.859 0.359 -0.385
H16 -2.474 -0.915 -1.546
H17 -3.065 -1.321 0.071
H18 -0.232 -1.298 -1.798
H19 1.544 -1.618 0.629
H20 1.992 -1.723 -1.076
H21 2.784 0.460 -2.245
H22 1.200 1.163 -1.960
H23 2.651 1.983 -1.329

Bonds of each atom but hydrogen, with their lengths:
C1: C2 1.531, H10 1.089, H11 1.089, H12 1.088
C2: C1 1.531, C3 1.503, H13 1.094, H14 1.089
C3: C2 1.503, C4 1.500, C5 1.340
C4: C3 1.500, H15 1.090, H16 1.088, H17 1.092
C5: C3 1.340, C6 1.508, H18 1.085
C6: C5 1.508, C7 1.517, H19 1.089, H20 1.091
C7: C6 1.517, C8 1.507, O9 1.212
C8: C7 1.507, H21 1.090, H22 1.090, H23 1.086
O9: C7 1.212

Double bonds: C3=C5, C7=O9

SMILES: CC/C(C)=C\CC(C)=O

---

atom x y z
C1 1.205 1.724 -4.224
C2 0.482 0.994 -3.123
O3 -0.492 1.460 -2.572
C4 1.039 -0.357 -2.730
C5 0.178 -1.068 -1.715
C6 0.817 -2.325 -1.102
O7 1.236 -3.369 -1.531
N8 0.767 -1.781 0.151
C9 0.176 -0.504 -0.272
C10 -1.175 -0.187 0.342
C11 -1.051 0.094 1.814
C12 -1.253 -0.914 2.755
C13 -1.076 -0.665 4.114
C14 -0.695 0.598 4.547
C15 -0.494 1.614 3.616
C16 -0.671 1.360 2.261
H17 0.768 2.708 -4.365
H18 1.132 1.152 -5.149
H19 2.263 1.814 -3.985
H20 1.165 -0.969 -3.628
H21 2.049 -0.201 -2.337
H22 -0.827 -1.241 -2.097
H23 1.110 -2.108 1.039
H24 0.860 0.337 -0.140
H25 -1.585 0.676 -0.185
H26 -1.842 -1.035 0.174
H27 -1.558 -1.898 2.423
H28 -1.241 -1.457 4.831
H29 -0.562 0.795 5.601
H30 -0.206 2.602 3.946
H31 -0.521 2.154 1.540

Bonds of each atom but hydrogen, with their lengths:
C1: C2 1.506, H17 1.086, H18 1.090, H19 1.088
C2: C1 1.506, O3 1.212, C4 1.513
O3: C2 1.212
C4: C2 1.513, C5 1.509, H20 1.094, H21 1.095
C5: C4 1.509, C6 1.538, C9 1.549, H22 1.089
C6: C5 1.538, O7 1.204, N8 1.367
O7: C6 1.204
N8: C6 1.367, C9 1.469, H23 1.007
C9: C5 1.549, N8 1.469, C10 1.517, H24 1.092
C10: C9 1.517, C11 1.504, H25 1.091, H26 1.092
C11: C10 1.504, C12 1.394, C16 1.395
C12: C11 1.394, C13 1.393, H27 1.082
C13: C12 1.393, C14 1.388, H28 1.081
C14: C13 1.388, C15 1.393, H29 1.080
C15: C14 1.393, C16 1.390, H30 1.081
C16: C11 1.395, C15 1.390, H31 1.083

Double bonds: C2=O3, C6=O7
Aromatic bonds: C11:C12, C11:C16, C12:C13, C13:C14, C14:C15, C15:C16

SMILES: CC(=O)C[C@H]1C(=O)N[C@@H]1Cc1ccccc1

---

atom x y z
O1 4.486 2.279 -1.898
N2 4.403 1.080 -2.058
O3 5.322 0.284 -2.112
N4 3.129 0.543 -2.272
C5 2.048 1.201 -1.568
C6 0.714 0.581 -1.990
C7 -0.049 0.455 -0.674
C8 -1.133 -0.616 -0.674
C9 -1.821 -0.719 0.662
C10 -1.506 -1.738 1.558
C11 -2.109 -1.797 2.811
C12 -3.039 -0.834 3.183
C13 -3.365 0.186 2.295
C14 -2.759 0.241 1.045
C15 1.099 0.191 0.287
O16 2.150 1.044 -0.162
H17 3.211 -0.450 -2.095
H18 2.129 2.260 -1.791
H19 0.883 -0.413 -2.413
H20 0.209 1.182 -2.741
H21 -0.491 1.420 -0.417
H22 -1.865 -0.386 -1.450
H23 -0.683 -1.578 -0.931
H24 -0.785 -2.494 1.274
H25 -1.853 -2.595 3.494
H26 -3.508 -0.877 4.155
H27 -4.091 0.936 2.573
H28 -3.021 1.035 0.356
H29 0.884 0.440 1.322
H30 1.407 -0.863 0.236

Bonds of each atom but hydrogen, with their lengths:
O1: N2 1.212
N2: O1 1.212, O3 1.217, N4 1.399
O3: N2 1.217
N4: N2 1.399, C5 1.448, H17 1.012
C5: N4 1.448, C6 1.530, O16 1.418, H18 1.085
C6: C5 1.530, C7 1.526, H19 1.093, H20 1.086
C7: C6 1.526, C8 1.524, C15 1.520, H21 1.092
C8: C7 1.524, C9 1.506, H22 1.091, H23 1.093
C9: C8 1.506, C10 1.393, C14 1.396
C10: C9 1.393, C11 1.392, H24 1.083
C11: C10 1.392, C12 1.389, H25 1.081
C12: C11 1.389, C13 1.391, H26 1.080
C13: C12 1.391, C14 1.390, H27 1.080
C14: C9 1.396, C13 1.390, H28 1.083
C15: C7 1.520, O16 1.426, H29 1.086, H30 1.099
O16: C5 1.418, C15 1.426

Double bond: O1=N2
Aromatic bonds: C9:C10, C9:C14, C10:C11, C11:C12, C12:C13, C13:C14

SMILES: O=[N+]([O-])N[C@H]1C[C@@H](Cc2ccccc2)CO1

---

atom x y z
C1 -0.909 1.090 2.786
C2 -0.718 -0.068 2.157
C3 0.386 -0.297 1.178
C4 1.263 -1.497 1.521
O5 1.678 -1.821 2.600
N6 1.536 -2.156 0.330
C7 0.875 -1.657 -0.774
O8 1.012 -2.031 -1.907
C9 -0.075 -0.573 -0.256
C10 -0.027 0.642 -1.153
O11 0.759 1.544 -1.024
O12 -0.948 0.571 -2.111
C13 -0.905 1.650 -3.058
H14 -1.728 1.223 3.476
H15 -0.245 1.928 2.626
H16 -1.391 -0.900 2.335
H17 1.051 0.570 1.160
H18 2.178 -2.930 0.271
H19 -1.080 -0.998 -0.286
H20 -1.678 1.428 -3.783
H21 -1.102 2.593 -2.556
H22 0.071 1.688 -3.531

Bonds of each atom but hydrogen, with their lengths:
C1: C2 1.332, H14 1.079, H15 1.081
C2: C1 1.332, C3 1.493, H16 1.085
C3: C2 1.493, C4 1.525, C9 1.531, H17 1.093
C4: C3 1.525, O5 1.201, N6 1.388
O5: C4 1.201
N6: C4 1.388, C7 1.380, H18 1.007
C7: N6 1.380, O8 1.201, C9 1.532
O8: C7 1.201
C9: C3 1.531, C7 1.532, C10 1.511, H19 1.092
C10: C9 1.511, O11 1.203, O12 1.331
O11: C10 1.203
O12: C10 1.331, C13 1.436
C13: O12 1.436, H20 1.083, H21 1.086, H22 1.085

Double bonds: C1=C2, C4=O5, C7=O8, C10=O11

SMILES: C=C[C@H]1C(=O)NC(=O)[C@@H]1C(=O)OC

---

atom x y z
O1 -2.078 -0.210 0.114
C2 -0.752 -0.621 0.306
O3 -0.613 -2.002 0.035
C4 -0.305 -0.443 1.758
C5 -1.016 -1.352 2.730
F6 -2.390 -1.063 2.742
C7 0.112 0.204 -0.628
C8 1.388 -0.252 -0.960
C9 2.217 0.494 -1.788
C10 1.747 1.700 -2.276
F11 2.541 2.424 -3.081
C12 0.489 2.182 -1.966
C13 -0.328 1.425 -1.133
H14 -2.596 -0.544 0.854
H15 -0.935 -2.142 -0.860
H16 0.762 -0.662 1.820
H17 -0.450 0.601 2.037
H18 -0.655 -1.201 3.745
H19 -0.916 -2.395 2.446
H20 1.728 -1.204 -0.577
H21 3.205 0.155 -2.059
H22 0.163 3.127 -2.373
H23 -1.318 1.775 -0.883

Bonds of each atom but hydrogen, with their lengths:
O1: C2 1.401, H14 0.963
C2: O1 1.401, O3 1.414, C4 1.530, C7 1.516
O3: C2 1.414, H15 0.961
C4: C2 1.530, C5 1.509, H16 1.091, H17 1.090
C5: C4 1.509, F6 1.404, H18 1.088, H19 1.086
F6: C5 1.404
C7: C2 1.516, C8 1.395, C13 1.393
C8: C7 1.395, C9 1.389, H20 1.081
C9: C8 1.389, C10 1.383, H21 1.079
C10: C9 1.383, F11 1.343, C12 1.382
F11: C10 1.343
C12: C10 1.382, C13 1.391, H22 1.079
C13: C7 1.393, C12 1.391, H23 1.079

Aromatic bonds: C7:C8, C7:C13, C8:C9, C9:C10, C10:C12, C12:C13

SMILES: OC(O)(CCF)c1ccc(F)cc1

---

atom x y z
O1 -2.325 -1.037 -0.755
C2 -1.208 -0.700 -1.111
C3 -0.009 -1.577 -0.877
B4 -0.044 -2.384 0.489
O5 1.141 -2.837 0.983
O6 -1.200 -2.652 1.143
C7 -1.009 0.655 -1.751
C8 -0.933 1.725 -0.649
O9 -0.805 3.016 -1.215
C10 0.154 1.424 0.322
C11 0.174 1.026 1.618
C12 1.552 0.815 1.952
C13 2.259 1.104 0.836
O14 1.425 1.474 -0.177
H15 -0.012 -2.320 -1.685
H16 0.918 -1.016 -0.989
H17 1.009 -3.340 1.790
H18 -1.944 -2.267 0.657
H19 -0.091 0.679 -2.338
H20 -1.862 0.882 -2.387
H21 -1.875 1.721 -0.104
H22 0.104 3.120 -1.508
H23 -0.685 0.896 2.253
H24 1.956 0.489 2.894
H25 3.307 1.103 0.605

Bonds of each atom but hydrogen, with their lengths:
O1: C2 1.220
C2: O1 1.220, C3 1.504, C7 1.512
C3: C2 1.504, B4 1.587, H15 1.098, H16 1.089
B4: C3 1.587, O5 1.361, O6 1.355
O5: B4 1.361, H17 0.960
O6: B4 1.355, H18 0.968
C7: C2 1.512, C8 1.538, H19 1.090, H20 1.088
C8: C7 1.538, O9 1.415, C10 1.488, H21 1.088
O9: C8 1.415, H22 0.961
C10: C8 1.488, C11 1.356, O14 1.366
C11: C10 1.356, C12 1.434, H23 1.076
C12: C11 1.434, C13 1.352, H24 1.076
C13: C12 1.352, O14 1.363, H25 1.073
O14: C10 1.366, C13 1.363

Double bond: O1=C2
Aromatic bonds: C10:C11, C10:O14, C11:C12, C12:C13, C13:O14

SMILES: O=C(CB(O)O)C[C@H](O)c1ccco1

---

atom x y z
C1 0.240 -2.072 -0.465
N2 -0.137 -0.703 -0.139
C3 -1.458 -0.378 -0.692
C4 0.851 0.224 -0.582
C5 1.092 1.377 0.042
C6 0.408 1.814 1.308
O7 0.024 0.799 2.132
F8 -0.715 2.572 0.927
H9 -0.509 -2.754 -0.069
H10 1.199 -2.305 -0.011
H11 0.314 -2.224 -1.549
H12 -1.469 -0.468 -1.785
H13 -2.190 -1.067 -0.277
H14 -1.726 0.637 -0.415
H15 1.401 -0.042 -1.483
H16 1.811 2.059 -0.386
H17 1.030 2.501 1.879
H18 -0.168 0.028 1.561

Bonds of each atom but hydrogen, with their lengths:
C1: N2 1.457, H9 1.088, H10 1.086, H11 1.097
N2: C1 1.457, C3 1.468, C4 1.425
C3: N2 1.468, H12 1.097, H13 1.088, H14 1.086
C4: N2 1.425, C5 1.333, H15 1.089
C5: C4 1.333, C6 1.504, H16 1.079
C6: C5 1.504, O7 1.363, F8 1.407, H17 1.089
O7: C6 1.363, H18 0.978
F8: C6 1.407

Double bond: C4=C5

SMILES: CN(C)/C=C\[C@H](O)F